**Conformers, computed (gas phase, atoms numbered as in the SMILES, hydrogens last, ±0.1 kcal/mol)**

CN[C@@H]1[C@@H](OC(F)(F)F)[N@]1C(F)(F)F

conformer: shape, relative energy (kcal/mol)
- 1: C1-N2-C3-C4 155°; C3-C4-O5-C6 165°; C4-O5-C6-F7 62°; C4-N10-C11-F12 -29°, 0.00
- 2: C1-N2-C3-C4 153°; C3-C4-O5-C6 -88°; C4-O5-C6-F7 -178°; C4-N10-C11-F12 87°, 0.65
- 3: C1-N2-C3-C4 -90°; C3-C4-O5-C6 164°; C4-O5-C6-F7 -56°; C4-N10-C11-F12 -133°, 1.91
- 4: C1-N2-C3-C4 -92°; C3-C4-O5-C6 -91°; C4-O5-C6-F7 61°; C4-N10-C11-F12 -134°, 2.13

CN[C@@H]1[C@H](OC(F)(F)F)[N@@]1C(F)(F)F

- 1: C1-N2-C3-C4 145°; C3-C4-O5-C6 -165°; C4-O5-C6-F7 -61°; C4-N10-C11-F12 -85°, 0.00
- 2: C1-N2-C3-C4 144°; C3-C4-O5-C6 109°; C4-O5-C6-F7 64°; C4-N10-C11-F12 38°, 0.81
- 3: C1-N2-C3-C4 -89°; C3-C4-O5-C6 -159°; C4-O5-C6-F7 178°; C4-N10-C11-F12 -84°, 1.99
- 4: C1-N2-C3-C4 -98°; C3-C4-O5-C6 112°; C4-O5-C6-F7 -58°; C4-N10-C11-F12 158°, 2.84

Fc1ccc([P@@H]Cc2ccc(Cl)cc2)cc1

- 1: C4-C5-P6-C7 95°; C5-P6-C7-C8 47°; P6-C7-C8-C9 82°, 0.00
- 2: C4-C5-P6-C7 -77°; C5-P6-C7-C8 -68°; P6-C7-C8-C9 -78°, 0.68
- 3: C4-C5-P6-C7 105°; C5-P6-C7-C8 167°; P6-C7-C8-C9 71°, 1.94